Bonds broken and formed, computed (isolated molecules, 298.15 K, bond dissociation enthalpies in kcal/mol, machine-learned potential, ±0.5 kcal/mol)

ClCOCc1ccccc1 + ClCl → ClCOCc1ccccc1Cl + Cl: ΔH -29.0 kcal/mol
  broken: C-H in ClCOCc1ccccc1 113.2, Cl-Cl in ClCl 57.8
  formed: C-Cl in ClCOCc1ccccc1Cl 97.0, H-Cl in Cl 103.0